Reaction energies, calculated (isolated molecules, 298.15 K, machine-learned potential, ±0.03 eV)

reaction: reaction enthalpy (eV)
N#CCC(=O)Nc1cccc(F)c1 + O → N#CCC(=O)O + Nc1cccc(F)c1: 0.214